Torsional profiles (calculated, isolated molecules, the rest relaxed at each angle, atoms numbered as in the SMILES, hydrogens last, from a machine-learned potential, ±0.4 kJ/mol):

COc1cc[nH]n1:

| C1-O2-C3-C4 angle (degrees) | torsional energy (kJ/mol) |
| --- | --- |
| 0 | 11.0 |
| 60 | 18.2 |
| 120 | 14.0 |
| 180 | 0.0 |
| 240 | 14.0 |
| 300 | 18.2 |

C[C@@H](N)c1ccc(C#N)cc1:

| C1-C2-C4-C5 angle (degrees) | torsional energy (kJ/mol) |
| --- | --- |
| 0 | 12.0 |
| 60 | 4.4 |
| 120 | 2.1 |
| 180 | 12.0 |
| 240 | 4.3 |
| 300 | 2.1 |

O=C[C@@H]1C[C@@H]1/C=C/Br:

| O1-C2-C3-C4 angle (degrees) | torsional energy (kJ/mol) |
| --- | --- |
| 0 | 1.3 |
| 60 | 10.2 |
| 120 | 19.0 |
| 180 | 5.6 |
| 240 | 3.9 |
| 300 | 18.9 |

COCC(C)(C)C:

| O2-C3-C4-C5 angle (degrees) | torsional energy (kJ/mol) |
| --- | --- |
| 0 | 22.5 |
| 60 | 0.0 |
| 120 | 22.5 |
| 180 | 0.0 |
| 240 | 22.5 |
| 300 | 0.0 |

Cc1ccc(C=C=CCCl)cc1:

| C4-C5-C6-C7 angle (degrees) | torsional energy (kJ/mol) |
| --- | --- |
| 0 | 0.0 |
| 60 | 13.4 |
| 120 | 13.3 |
| 180 | 0.1 |
| 240 | 13.3 |
| 300 | 13.4 |

C=C[C@@H]1CC[C@@H]1CC#N:

| C1-C2-C3-C4 angle (degrees) | torsional energy (kJ/mol) |
| --- | --- |
| 0 | 0.0 |
| 60 | 14.7 |
| 120 | 13.4 |
| 180 | 7.5 |
| 240 | 2.3 |
| 300 | 11.9 |